# Tautomers, calculated (gas phase, 298.15 K, machine-learned potential, ±0.5 kcal/mol)

tautomer A                  tautomer B                  ΔH (A to B) (kcal/mol)  ΔG (A to B) (kcal/mol)  B at equilibrium (%)
NC1CC(=O)N(S)C1             NC1C=C(O)N(S)C1             21.3                    21.8                    <1
NC1CC(=O)N([N+](=O)[O-])C1  NC1C=C(O)N([N+](=O)[O-])C1  14.0                    14.4                    <1
NCC1CC(=O)N(C(=O)O)C1       NCC1C=C(O)N(C(=O)O)C1       20.5                    20.5                    <1
NCC1CC(=O)N(C(F)(F)F)C1     NCC1C=C(O)N(C(F)(F)F)C1     22.6                    22.9                    <1
NCC1CC(=O)N(C(N)=O)C1       N=C(O)N1CC(CN)CC1=O         14.1                    14.9                    <1
NCC1CC(=O)N(C(N)=O)C1       N=C(O)N1CC(CN)C=C1O         40.1                    40.2                    <1
NCC1CC(=O)N(C(N)=O)C1       NCC1C=C(O)N(C(N)=O)C1       22.5                    22.7                    <1
NCC1CC(=O)N(C=O)C1          NCC1C=C(O)N(C=O)C1          18.5                    19.2                    <1
NCC1CC(=O)N(CN)C1           NCC1C=C(O)N(CN)C1           25.0                    26.2                    <1
NCC1CC(=O)N(CO)C1           NCC1C=C(O)N(CO)C1           27.0                    27.8                    <1